Computed positions (Å) and forces (kcal/mol/Å, ±0.2), distorted molecules. Atoms in the order of the SMILES, hydrogens last

C[Si](C)(C)/C=C/C=N\O:

Energy above the relaxed shape: 24.1 kcal/mol

| atom | x (Å) | y (Å) | z (Å) | Fx (kcal/mol/Å) | Fy (kcal/mol/Å) | Fz (kcal/mol/Å) |
| --- | --- | --- | --- | --- | --- | --- |
| C1 | -1.319 | 1.560 | -0.119 | -74.2 | -28.1 | 35.1 |
| Si2 | -0.974 | -0.201 | -0.684 | -23.4 | 5.8 | -3.2 |
| C3 | -0.962 | -0.266 | -2.556 | 46.9 | -38.3 | 16.5 |
| C4 | -2.312 | -1.370 | -0.026 | 9.6 | 60.8 | 49.5 |
| C5 | 0.655 | -0.767 | -0.063 | 46.1 | 119.7 | 80.0 |
| C6 | 1.490 | 0.104 | 0.800 | -67.9 | -83.7 | -57.3 |
| C7 | 2.731 | -0.414 | 1.308 | -5.5 | 46.2 | 6.7 |
| N8 | 3.534 | 0.226 | 2.088 | 2.9 | -28.8 | -8.2 |
| O9 | 3.007 | 1.427 | 2.468 | 34.9 | 35.0 | 32.5 |
| H10 | -2.369 | 1.909 | -0.430 | 32.9 | -14.7 | 0.2 |
| H11 | -0.636 | 2.247 | -0.503 | 28.6 | 29.2 | -4.0 |
| H12 | -1.452 | 1.552 | 1.013 | 17.9 | 6.9 | -29.5 |
| H13 | -1.906 | -0.024 | -2.925 | -34.2 | 14.3 | -20.0 |
| H14 | -0.723 | -1.318 | -2.881 | -5.6 | 21.5 | 5.7 |
| H15 | -0.159 | 0.368 | -2.946 | -8.0 | 1.2 | -2.2 |
| H16 | -2.063 | -2.322 | -0.306 | 6.7 | -59.5 | -19.8 |
| H17 | -2.340 | -1.363 | 1.101 | 5.1 | 1.7 | -22.9 |
| H18 | -3.299 | -1.082 | -0.323 | -13.2 | 0.1 | -11.6 |
| H19 | 1.068 | -1.681 | -0.267 | 23.5 | -52.3 | -13.9 |
| H20 | 1.113 | 1.031 | 1.174 | -1.7 | 9.6 | -3.0 |
| H21 | 3.088 | -1.318 | 0.956 | 14.9 | -39.9 | -11.6 |
| H22 | 3.775 | 1.774 | 3.004 | -36.3 | -6.4 | -19.1 |

FC(F)(F)c1ccc(C2CCCCC2)cc1:

Energy above the relaxed shape: 171.0 kcal/mol

| atom | x (Å) | y (Å) | z (Å) | Fx (kcal/mol/Å) | Fy (kcal/mol/Å) | Fz (kcal/mol/Å) |
| --- | --- | --- | --- | --- | --- | --- |
| F1 | -4.281 | 2.582 | 2.105 | 47.9 | 24.5 | -29.6 |
| C2 | -3.341 | 3.150 | 1.232 | -196.2 | 157.8 | 24.7 |
| F3 | -4.265 | 3.693 | 0.089 | 52.6 | -31.1 | 58.0 |
| F4 | -2.994 | 4.418 | 1.838 | -1.6 | -76.7 | -27.9 |
| C5 | -2.460 | 2.292 | 0.701 | 154.3 | -83.2 | -72.2 |
| C6 | -1.869 | 2.398 | -0.692 | -63.5 | 23.1 | 114.8 |
| C7 | -0.875 | 1.536 | -1.002 | -29.8 | -40.9 | 98.6 |
| C8 | -0.424 | 0.439 | -0.194 | -108.5 | 102.2 | 85.2 |
| C9 | 0.532 | -0.406 | -0.697 | 171.9 | -40.5 | -22.2 |
| C10 | 1.983 | -0.331 | 0.263 | -32.9 | -50.7 | -79.2 |
| C11 | 3.089 | -1.430 | -0.279 | 129.4 | 467.5 | 17.1 |
| C12 | 2.588 | -2.551 | -0.329 | -147.5 | -400.4 | 27.1 |
| C13 | 1.217 | -2.829 | -1.036 | 113.9 | 156.3 | -108.8 |
| C14 | 0.206 | -1.837 | -0.689 | -104.6 | -30.6 | 22.9 |
| C15 | -1.009 | 0.374 | 1.199 | 49.4 | -1.0 | -82.4 |
| C16 | -1.869 | 1.368 | 1.619 | -48.9 | -17.6 | -9.2 |
| H17 | -2.314 | 3.238 | -1.219 | 11.8 | -10.9 | -14.5 |
| H18 | -0.507 | 1.610 | -1.893 | 54.8 | 7.0 | -118.8 |
| H19 | 0.952 | -0.101 | -1.741 | -23.8 | -9.1 | 36.6 |
| H20 | 1.734 | -0.575 | 1.232 | -18.9 | -13.4 | 52.3 |
| H21 | 2.248 | 0.664 | 0.206 | 26.2 | 45.6 | -3.1 |
| H22 | 3.384 | -0.766 | -1.231 | -6.8 | -52.4 | 25.5 |
| H23 | 3.958 | -1.154 | 0.436 | -24.8 | -28.2 | -25.5 |
| H24 | 3.305 | -3.321 | -0.634 | -2.1 | -4.1 | -13.3 |
| H25 | 2.397 | -2.996 | 0.729 | 3.7 | 22.0 | -22.8 |
| H26 | 1.474 | -2.648 | -2.253 | -10.3 | -1.3 | 60.6 |
| H27 | 0.931 | -3.742 | -1.143 | -41.1 | -133.9 | 13.1 |
| H28 | -0.152 | -2.151 | 0.355 | 4.0 | 16.3 | -24.5 |
| H29 | -0.747 | -1.887 | -1.344 | 30.2 | -14.3 | 19.7 |
| H30 | -0.657 | -0.461 | 1.797 | -7.0 | 7.7 | 6.9 |
| H31 | -2.417 | 1.209 | 2.568 | 18.3 | 10.1 | -9.2 |

C=CC/C=C\COC:

Energy above the relaxed shape: 3.5 kcal/mol

| atom | x (Å) | y (Å) | z (Å) | Fx (kcal/mol/Å) | Fy (kcal/mol/Å) | Fz (kcal/mol/Å) |
| --- | --- | --- | --- | --- | --- | --- |
| C1 | 2.460 | -0.227 | -0.371 | 25.1 | 7.5 | 12.5 |
| C2 | 2.078 | -0.264 | 0.909 | 28.0 | 11.0 | -19.6 |
| C3 | 0.781 | -0.717 | 1.416 | -24.8 | -1.2 | 6.2 |
| C4 | -0.067 | -1.415 | 0.408 | -22.2 | -2.6 | -22.2 |
| C5 | -1.251 | -1.006 | -0.110 | 22.8 | 5.3 | 9.0 |
| C6 | -1.960 | 0.274 | 0.209 | -29.9 | 2.2 | 8.1 |
| O7 | -2.238 | 1.095 | -0.922 | 12.4 | -12.4 | 1.7 |
| C8 | -1.028 | 1.632 | -1.420 | -29.0 | 35.7 | -9.3 |
| H9 | 1.821 | -0.591 | -1.134 | -9.6 | -3.8 | -16.2 |
| H10 | 3.468 | 0.142 | -0.647 | -20.4 | -7.2 | 4.3 |
| H11 | 2.793 | 0.095 | 1.631 | 0.7 | 1.7 | 7.8 |
| H12 | 0.246 | 0.141 | 1.841 | 2.0 | -4.4 | 1.1 |
| H13 | 0.957 | -1.414 | 2.226 | 0.4 | -2.4 | 9.2 |
| H14 | 0.330 | -2.358 | 0.019 | -1.5 | 5.2 | 4.9 |
| H15 | -1.741 | -1.605 | -0.865 | 0.4 | -3.6 | -0.2 |
| H16 | -2.955 | 0.068 | 0.638 | 7.3 | -3.5 | -5.4 |
| H17 | -1.469 | 0.885 | 0.957 | 11.8 | 0.8 | 4.6 |
| H18 | -0.340 | 0.890 | -1.724 | 17.9 | -20.7 | -5.6 |
| H19 | -1.314 | 2.241 | -2.295 | 5.6 | -6.0 | 8.8 |
| H20 | -0.574 | 2.292 | -0.676 | 3.0 | -1.5 | 0.4 |

CC(C)(C)[C@@](N)(O)CC=O:

Energy above the relaxed shape: 33.5 kcal/mol

| atom | x (Å) | y (Å) | z (Å) | Fx (kcal/mol/Å) | Fy (kcal/mol/Å) | Fz (kcal/mol/Å) |
| --- | --- | --- | --- | --- | --- | --- |
| C1 | 1.837 | -0.014 | 1.208 | 14.8 | 105.1 | -33.4 |
| C2 | 0.950 | -0.104 | -0.044 | 1.6 | -14.5 | 33.9 |
| C3 | 1.020 | -1.529 | -0.502 | 59.7 | -44.4 | -51.5 |
| C4 | 1.543 | 0.816 | -1.072 | -52.6 | 24.5 | -39.3 |
| C5 | -0.537 | 0.254 | 0.343 | 23.8 | -104.6 | 12.2 |
| N6 | -0.995 | -0.578 | 1.511 | 163.2 | -9.9 | -33.7 |
| O7 | -0.523 | 1.538 | 0.597 | 10.4 | 91.5 | 9.5 |
| C8 | -1.451 | -0.114 | -0.776 | -26.2 | 27.0 | -40.4 |
| C9 | -2.840 | 0.366 | -0.570 | -72.9 | 29.5 | 18.4 |
| O10 | -3.357 | 0.952 | 0.402 | 42.1 | -23.0 | -27.7 |
| H11 | 2.896 | -0.041 | 0.930 | -4.2 | -4.5 | -3.4 |
| H12 | 1.717 | 1.034 | 1.688 | 0.4 | -39.7 | -12.7 |
| H13 | 1.675 | -0.745 | 1.882 | -15.8 | -55.6 | 53.4 |
| H14 | 2.180 | -1.816 | -0.682 | -56.0 | 12.9 | 16.9 |
| H15 | 0.628 | -1.738 | -1.548 | -0.2 | 10.6 | 28.8 |
| H16 | 0.591 | -2.249 | 0.204 | 2.2 | 6.2 | -4.1 |
| H17 | 1.451 | 1.882 | -0.779 | 14.3 | -15.7 | 3.1 |
| H18 | 0.843 | 0.789 | -1.982 | 30.1 | -3.3 | 17.7 |
| H19 | 2.546 | 0.504 | -1.357 | -2.0 | 4.6 | 0.7 |
| H20 | -1.882 | -0.432 | 1.706 | -115.9 | 25.8 | 31.7 |
| H21 | -0.345 | -0.372 | 2.295 | -27.8 | -5.0 | -14.4 |
| H22 | -1.364 | 1.811 | 0.931 | -20.2 | 6.6 | 6.6 |
| H23 | -1.153 | 0.411 | -1.731 | -3.1 | -13.0 | 18.7 |
| H24 | -1.595 | -1.158 | -1.037 | 12.4 | -5.7 | 5.2 |
| H25 | -3.590 | 0.198 | -1.396 | 22.1 | -5.2 | 3.8 |

CC(=O)C/C=C\C(=O)C[N+](=O)[O-]:

Energy above the relaxed shape: 11.5 kcal/mol

| atom | x (Å) | y (Å) | z (Å) | Fx (kcal/mol/Å) | Fy (kcal/mol/Å) | Fz (kcal/mol/Å) |
| --- | --- | --- | --- | --- | --- | --- |
| C1 | 3.366 | 1.127 | 1.591 | 16.5 | -3.7 | 13.7 |
| C2 | 2.336 | 1.474 | 0.585 | -13.1 | 36.2 | -48.9 |
| O3 | 2.499 | 2.360 | -0.263 | 0.1 | -26.5 | 29.4 |
| C4 | 1.054 | 0.669 | 0.597 | 25.7 | -30.2 | 24.5 |
| C5 | 0.127 | 0.890 | -0.521 | 23.0 | 20.1 | -14.1 |
| C6 | -0.970 | 0.191 | -0.779 | -18.7 | 9.0 | -22.3 |
| C7 | -1.456 | -0.912 | 0.053 | -48.4 | 37.2 | -109.1 |
| O8 | -1.016 | -1.209 | 1.071 | 60.4 | -37.7 | 130.3 |
| C9 | -2.681 | -1.650 | -0.419 | -61.8 | 26.6 | 14.6 |
| N10 | -2.823 | -1.628 | -1.869 | -28.2 | -0.7 | -42.8 |
| O11 | -2.082 | -2.367 | -2.500 | 6.2 | 1.8 | 3.5 |
| O12 | -3.704 | -0.923 | -2.404 | 22.9 | -10.9 | 22.5 |
| H13 | 3.841 | 0.159 | 1.329 | -9.8 | 10.2 | 6.8 |
| H14 | 2.920 | 1.082 | 2.595 | 3.2 | -6.8 | -7.3 |
| H15 | 4.148 | 1.887 | 1.611 | -2.8 | -1.4 | -3.2 |
| H16 | 1.384 | -0.395 | 0.708 | -9.6 | 12.6 | -7.9 |
| H17 | 0.574 | 0.809 | 1.561 | -5.2 | 5.2 | 5.0 |
| H18 | 0.450 | 1.691 | -1.210 | -9.1 | -10.0 | 9.4 |
| H19 | -1.563 | 0.495 | -1.647 | 4.1 | -6.7 | 6.4 |
| H20 | -3.640 | -1.111 | -0.027 | 41.9 | -22.0 | -11.3 |
| H21 | -2.673 | -2.680 | -0.097 | 2.8 | -2.4 | 1.0 |

O=C(O)/C=C(/O)CF:

Energy above the relaxed shape: 91.5 kcal/mol

| atom | x (Å) | y (Å) | z (Å) | Fx (kcal/mol/Å) | Fy (kcal/mol/Å) | Fz (kcal/mol/Å) |
| --- | --- | --- | --- | --- | --- | --- |
| O1 | -1.395 | 0.702 | -1.138 | -247.9 | -52.0 | 68.0 |
| C2 | -0.332 | 0.733 | -1.456 | 235.6 | -19.2 | 119.1 |
| O3 | 0.103 | 1.480 | -2.322 | 89.4 | 83.9 | -153.8 |
| C4 | 0.996 | 0.406 | -0.451 | -427.7 | -125.2 | 72.9 |
| C5 | 0.613 | -0.379 | 0.618 | 60.8 | 61.8 | -51.7 |
| O6 | 1.640 | -0.691 | 1.395 | -13.9 | -75.4 | 107.3 |
| C7 | -0.733 | -0.673 | 1.089 | -42.1 | -73.6 | 2.1 |
| F8 | -0.640 | -1.515 | 2.237 | 9.2 | 20.3 | 9.1 |
| H9 | -0.518 | 1.734 | -3.010 | -12.0 | 2.4 | 4.6 |
| H10 | 1.790 | 0.630 | -0.708 | 313.7 | 83.1 | -96.1 |
| H11 | 1.289 | -1.298 | 2.241 | 26.6 | 55.4 | -76.6 |
| H12 | -1.338 | -1.367 | 0.492 | 11.5 | 15.1 | -18.9 |
| H13 | -1.379 | 0.146 | 1.271 | -3.2 | 23.5 | 13.9 |

CC(=O)/C=C\c1cccc(CC(C)=O)c1:

Energy above the relaxed shape: 10.2 kcal/mol

| atom | x (Å) | y (Å) | z (Å) | Fx (kcal/mol/Å) | Fy (kcal/mol/Å) | Fz (kcal/mol/Å) |
| --- | --- | --- | --- | --- | --- | --- |
| C1 | 0.756 | 4.192 | 0.423 | 61.5 | 3.1 | -20.7 |
| C2 | 0.525 | 2.716 | 0.533 | -12.4 | -16.0 | -52.9 |
| O3 | 0.436 | 2.029 | -0.500 | 6.2 | 15.9 | 31.4 |
| C4 | 0.289 | 2.223 | 1.882 | 3.0 | -25.2 | -12.6 |
| C5 | -0.082 | 0.996 | 2.303 | 2.5 | 17.0 | 17.4 |
| C6 | -0.308 | -0.238 | 1.585 | -36.4 | -25.8 | 37.8 |
| C7 | -1.313 | -1.087 | 2.141 | 3.0 | -30.5 | -33.5 |
| C8 | -1.626 | -2.324 | 1.490 | 14.9 | 25.7 | 12.5 |
| C9 | -0.895 | -2.732 | 0.355 | -6.2 | 45.9 | 34.8 |
| C10 | 0.111 | -1.911 | -0.139 | 9.3 | -3.2 | 3.8 |
| C11 | 0.857 | -2.317 | -1.404 | 3.4 | 4.0 | 5.6 |
| C12 | -0.033 | -1.968 | -2.603 | 43.6 | 44.4 | 24.3 |
| C13 | 0.038 | -0.507 | -3.053 | -22.5 | -10.1 | 20.4 |
| O14 | -0.695 | -2.800 | -3.120 | -32.2 | -31.5 | -24.4 |
| C15 | 0.405 | -0.706 | 0.524 | 25.6 | 1.8 | -49.6 |
| H16 | 0.966 | 4.524 | -0.631 | -10.1 | -12.4 | 24.3 |
| H17 | -0.038 | 4.726 | 0.842 | -31.9 | 19.4 | 12.2 |
| H18 | 1.655 | 4.477 | 1.032 | -15.3 | -6.7 | -9.8 |
| H19 | 0.396 | 2.966 | 2.608 | 1.3 | 22.4 | 26.8 |
| H20 | -0.290 | 0.947 | 3.388 | 1.8 | -2.4 | -15.2 |
| H21 | -1.851 | -0.808 | 3.035 | -0.1 | 2.4 | -0.3 |
| H22 | -2.405 | -2.966 | 1.900 | 4.9 | 4.7 | -2.9 |
| H23 | -1.140 | -3.621 | -0.115 | -8.1 | -36.5 | -20.3 |
| H24 | 1.814 | -1.760 | -1.461 | -11.3 | -8.0 | -0.3 |
| H25 | 1.038 | -3.404 | -1.449 | -0.8 | 11.3 | 4.0 |
| H26 | -0.142 | 0.175 | -2.194 | 5.5 | -9.6 | -11.5 |
| H27 | 1.013 | -0.309 | -3.458 | 9.8 | 3.1 | -4.2 |
| H28 | -0.735 | -0.365 | -3.795 | -0.8 | 4.6 | -5.8 |
| H29 | 1.184 | -0.073 | 0.079 | -8.2 | -7.8 | 8.4 |

CCC[C@@H](Br)C(F)(F)F:

Energy above the relaxed shape: 66.7 kcal/mol

| atom | x (Å) | y (Å) | z (Å) | Fx (kcal/mol/Å) | Fy (kcal/mol/Å) | Fz (kcal/mol/Å) |
| --- | --- | --- | --- | --- | --- | --- |
| C1 | -0.761 | 0.566 | -2.352 | -28.6 | -52.2 | 28.0 |
| C2 | 0.250 | 0.645 | -1.116 | 45.1 | -64.9 | -198.8 |
| C3 | -0.261 | -0.183 | -0.125 | -53.4 | 137.6 | 190.8 |
| C4 | 0.742 | -0.145 | 1.098 | -97.6 | 41.1 | 20.1 |
| Br5 | 1.055 | 1.716 | 1.885 | -4.0 | -33.5 | -20.1 |
| C6 | 0.281 | -1.000 | 2.244 | -30.8 | -0.2 | 27.7 |
| F7 | 0.171 | -2.313 | 1.887 | -31.7 | 27.0 | -11.0 |
| F8 | 1.154 | -1.078 | 3.202 | 19.8 | 17.0 | 29.7 |
| F9 | -0.926 | -0.454 | 2.857 | 55.9 | -44.2 | -42.0 |
| H10 | -1.695 | 1.030 | -2.100 | -12.6 | 12.8 | 9.1 |
| H11 | -0.461 | 1.010 | -3.247 | 22.7 | 17.2 | -28.8 |
| H12 | -1.138 | -0.516 | -2.643 | 29.2 | 41.3 | 19.1 |
| H13 | 1.133 | -0.096 | -1.653 | -29.9 | 59.2 | 35.1 |
| H14 | 0.549 | 1.671 | -1.018 | 5.6 | 1.2 | 19.7 |
| H15 | -0.509 | -1.141 | -0.222 | -21.9 | -86.3 | -31.9 |
| H16 | -1.237 | 0.444 | 0.365 | 45.1 | -46.3 | -29.2 |
| H17 | 1.590 | -0.481 | 0.692 | 87.0 | -26.7 | -17.3 |